# Geometry (calculated, isolated molecules, Å, at the energy minimum)

## C[S@@](=O)/C=C\[C@@H](O)[N+](=O)[O-], C4H7NO4S

Rotational constants (GHz): 1.927, 0.818, 0.780

17
C[S@@](=O)/C=C\[C@@H](O)[N+](=O)[O-]
H 1.496 -2.794 1.000
C 0.990 -1.848 1.175
O -1.774 -0.960 -0.708
S 1.894 -0.612 0.232
H 1.298 1.107 1.757
N -1.977 0.234 -0.602
C 0.928 0.772 0.793
H -1.382 2.090 -1.334
H -0.474 2.273 0.806
H 1.025 -1.591 2.232
C -0.835 1.195 -1.053
O -2.972 0.758 -0.129
H 0.450 0.007 -1.868
O -0.187 0.709 -2.130
O 1.629 -0.911 -1.201
C -0.078 1.447 0.229
H -0.031 -1.876 0.801

## C[S@@](=O)/C=C\[C@H](O)[N+](=O)[O-], C4H7NO4S

Rotational constants (GHz): 2.351, 0.729, 0.684

17
C[S@@](=O)/C=C\[C@H](O)[N+](=O)[O-]
N -1.196 0.277 -2.319
O -0.244 -2.020 0.439
O -0.849 1.007 -3.237
O -1.719 -0.810 -2.418
H -1.240 1.843 -0.955
C 1.413 0.035 -0.063
H 2.482 0.209 -0.098
H -0.195 0.106 2.269
C -0.895 0.812 -0.896
O -1.613 0.157 0.046
C 0.658 -0.546 2.442
S 1.032 -1.411 0.910
H 0.425 -1.310 3.180
H 1.535 0.021 2.748
H -1.287 -0.770 0.126
H 1.082 1.582 -1.388
C 0.609 0.817 -0.786

## CS[C@@H](O)/C=C\C(C)=O, C6H10O2S

Rotational constants (GHz): 2.872, 0.739, 0.717

19
CS[C@@H](O)/C=C\C(C)=O
H -3.906 1.152 -0.089
H -2.013 -0.079 -1.372
C -3.133 1.552 0.563
C -1.182 0.110 -0.693
O 1.697 0.913 0.212
H -0.904 -2.040 -0.850
O -0.559 1.259 -1.159
C 0.939 -1.303 -0.277
C 1.924 -0.285 0.156
H 3.151 -1.563 1.348
H 3.913 -0.021 0.882
C 3.269 -0.829 0.552
S -1.921 0.284 0.975
H 3.720 -1.343 -0.297
C -0.349 -1.137 -0.621
H -2.633 2.391 0.087
H 1.319 -2.317 -0.281
H -3.585 1.880 1.496
H 0.252 1.376 -0.632

## CS[C@@H](O)/C=C/C(N)=O, C5H9NO2S

Rotational constants (GHz): 2.605, 0.666, 0.623

18
CS[C@@H](O)/C=C/C(N)=O
C 1.878 1.234 0.521
H 0.133 -1.154 -1.919
H -2.679 -1.118 1.016
H 2.620 0.267 2.192
C -1.800 0.244 -0.019
N 2.840 0.845 1.404
H -0.315 1.641 -0.842
C -0.777 -1.709 -1.705
H 0.459 -0.207 1.463
H -2.568 1.022 0.036
H -0.990 -2.390 -2.525
S -2.195 -0.603 -1.582
H -0.661 -2.277 -0.786
O 2.091 2.059 -0.348
O -1.863 -0.617 1.093
C -0.457 0.880 -0.085
C 0.569 0.549 0.698
H 3.715 1.335 1.388

## CS[C@@H](O)/C=C\C(N)=O, C5H9NO2S

Rotational constants (GHz): 2.982, 0.740, 0.710

18
CS[C@@H](O)/C=C\C(N)=O
H -0.397 0.300 2.280
N 0.460 3.379 -0.788
C 0.221 -0.947 0.611
H 0.473 -1.658 1.399
H -0.104 -3.222 -1.053
C -0.965 -3.195 -0.390
H -0.749 -3.733 0.531
H -1.819 -3.654 -0.881
H 0.230 4.021 -0.056
H 0.697 3.727 -1.698
O 1.252 -1.011 -0.311
C -0.040 0.383 1.260
O 0.724 1.276 -1.521
H 1.111 -0.285 -0.949
S -1.407 -1.483 -0.042
C 0.060 1.627 0.770
H -0.197 2.439 1.439
C 0.448 2.037 -0.601

## CS[C@@H](O)/C=C/NC(C)=O, C6H11NO2S

Rotational constants (GHz): 3.115, 0.371, 0.366

21
CS[C@@H](O)/C=C/NC(C)=O
H 1.258 1.197 -1.757
H -1.346 -0.998 1.236
H 2.317 -0.465 -4.594
H -2.530 1.528 1.425
C -1.652 -0.331 4.006
H -2.656 0.043 3.828
O 1.300 -1.830 -2.618
H -1.625 -1.409 3.863
N 1.017 0.224 -1.701
H 3.510 -0.228 -3.322
C 1.550 -0.643 -2.626
S -0.474 0.481 2.911
O -2.569 0.585 1.236
C 0.174 -0.203 -0.682
H -0.154 1.669 0.235
C 2.486 -0.011 -3.623
H 2.362 1.068 -3.695
H -0.011 -1.267 -0.702
H -1.352 -0.098 5.025
C -1.249 0.084 1.316
C -0.357 0.603 0.238